Isomers (calculated, isolated molecules, 298.15 K, from a machine-learned potential, ±2 kJ/mol):

**C10H13N7OS**

isomer: enthalpy above the lowest of these (kJ/mol)
- CSCc1c(N(N)/C=N/c2cccnn2)n[nH]c1O: 0.0
- CSCc1c(N(N)/C=N\c2cccnn2)n[nH]c1O: 21.5

**C5H7N3O3**

- NC(=O)[C@H]1C(=O)N[C@H]1C(N)=O: 0.0
- N#CCNC(=O)OCC(N)=O: 42.0
- N#C[C@H](N)C(=O)NCC(=O)O: 50.6
- N#C[C@H](N)C(=O)OCC(N)=O: 79.5
- CCOc1nncn1C(=O)O: 130.3
- COC(=O)Oc1ncn(C)n1: 134.2
- NC(=O)CCOc1cnno1: 263.6
- COCC(=O)CC(=O)N=[N+]=[N-]: 311.0
- O=C(CCCO)c1nnno1: 342.6
- NC(=O)[C@]1([N+](=O)[O-])C[C@H]2N[C@H]21: 486.9
- C#C[C@H](N)C(=O)NC[N+](=O)[O-]: 497.4
- Cc1cc(N(O)/C=N\O)no1: 549.7

**C11H12ClN**

- CC(C)c1cccc2cc(Cl)[nH]c12: 0.0
- Nc1ccc(C2=CCC[C@H]2Cl)cc1: 26.1
- CC(C)(C)c1ccc(Cl)cc1C#N: 26.6
- Cl[C@H]1C=CCC[C@@H]1c1ccncc1: 58.8
- C#CCC[C@H](Cl)c1ccc(N)cc1: 161.7
- C#C[C@H](CN)Cc1ccc(Cl)cc1: 188.3